Reaction enthalpies from bond strengths (calculated, gas phase, 298.15 K, bond dissociation enthalpies in kcal/mol, from a machine-learned potential, ±0.6 kcal/mol)

Cc1cscc1C(N)=O + hydrogen peroxide, OO -> methanol, CO + NC(=O)c1cscc1O
Broken: C-C in Cc1cscc1C(N)=O 105.0, O-O in hydrogen peroxide, OO 50.1
Formed: C-O in methanol, CO 91.8, C-O in NC(=O)c1cscc1O 116.4
ΔH = 155.1 - 208.2 = -53.1 kcal/mol

N#CCC(N)O + water, O -> hydroxylamine, NO + N#CCCO
Broken: N-C in N#CCC(N)O 90.4, O-H in water, O 118.6
Formed: N-O in hydroxylamine, NO 63.6, C-H in N#CCCO 96.5
ΔH = 209.0 - 160.1 = 48.9 kcal/mol

CC(=O)CCCc1ccc(C#N)cc1 + hydrogen sulfide, S -> CC(=O)CS + CCc1ccc(C#N)cc1
Broken: C-C in CC(=O)CCCc1ccc(C#N)cc1 85.3, S-H in hydrogen sulfide, S 90.9
Formed: C-S in CC(=O)CS 68.3, C-H in CCc1ccc(C#N)cc1 101.9
ΔH = 176.2 - 170.2 = 6.0 kcal/mol

CCc1cccc2ccc(Cl)cc12 + chloromethane, CCl -> methane, C + ClCCc1cccc2ccc(Cl)cc12
Broken: H-C in CCc1cccc2ccc(Cl)cc12 101.3, C-Cl in chloromethane, CCl 83.6
Formed: H-C in methane, C 104.7, C-Cl in ClCCc1cccc2ccc(Cl)cc12 84.8
ΔH = 184.9 - 189.5 = -4.6 kcal/mol